Torsional profiles (calculated, isolated molecules, the rest relaxed at each angle, atoms numbered as in the SMILES, hydrogens last, from a machine-learned potential, ±0.4 kJ/mol)

**C#CCC(=O)Br**

C2-C3-C4-O5 angle (degrees)  energy (kJ/mol)
-165                         7.2
-150                         5.2
-135                         3.5
-120                         2.7
-105                         3.2
-90                          4.9
-75                          7.1
-60                          8.0
-45                          6.5
-30                          3.5
-15                          1.0
0                            0.0
15                           1.0
30                           3.5
45                           6.5
60                           8.0
75                           7.1
90                           4.9
105                          3.2
120                          2.7
135                          3.5
150                          5.2
165                          7.2
180                          8.1

**c1cc([C@@H]2CO2)oc1C1CC1**

C2-C3-C4-C5 angle (degrees)  energy (kJ/mol)
-165                         0.0
-150                         0.7
-135                         3.4
-120                         7.8
-105                         13.4
-90                          16.3
-75                          14.1
-60                          10.4
-45                          7.0
-30                          4.7
-15                          3.9
0                            4.2
15                           4.7
30                           4.5
45                           3.4
60                           2.7
75                           3.5
90                           5.6
105                          8.4
120                          10.6
135                          10.4
150                          7.6
165                          3.8
180                          1.1

**Cc1ccc(CC=C=O)cc1**

C5-C6-C7-C8 angle (degrees)  energy (kJ/mol)
-165                         7.2
-150                         3.9
-135                         1.5
-120                         0.6
-105                         1.2
-90                          3.4
-75                          6.5
-60                          7.5
-45                          5.3
-30                          2.7
-15                          0.7
0                            0.0
15                           0.7
30                           2.7
45                           5.3
60                           7.5
75                           6.5
90                           3.4
105                          1.2
120                          0.6
135                          1.5
150                          3.9
165                          7.2
180                          8.7